Electron affinities of radicals (calculated, isolated molecules, 298.15 K, ±0.5 kcal/mol)

radical: anion, electron affinity (kcal/mol)
[NH]C(=O)c1ccc(CCO)cc1: [NH-]C(=O)c1ccc(CCO)cc1, 72.7
NC(=O)c1ccc(CC[O])cc1: NC(=O)c1ccc(CC[O-])cc1, 53.1
CC[C](N)C(=O)OCNC(C)=O: CC[C-](N)C(=O)OCNC(C)=O, 31.6
CCC([NH])C(=O)OCNC(C)=O: CCC([NH-])C(=O)OCNC(C)=O, 28.9
CCC(N)C(=O)OC[N]C(C)=O: CCC(N)C(=O)OC[N-]C(C)=O, 74.8
[CH2]C(=O)NCOC(=O)C(N)CC: [CH2-]C(=O)NCOC(=O)C(N)CC, 46.0
[O]CCC1C=C1: [O-]CCC1C=C1, 42.1